Acidities (calculated, isolated molecules, 298.15 K, machine-learned potential, ±0.02 eV)

N#CC1CCC(C=O)CC1

| ion formed | atom | deprotonation enthalpy (eV) |
| --- | --- | --- |
| N#CC1CC[C-](C=O)CC1 | C | 15.353 |
| N#C[C-]1CCC(C=O)CC1 | C | 15.986 |

N#CC1CCC(Cl)CC1

| ion formed | atom | deprotonation enthalpy (eV) |
| --- | --- | --- |
| N#C[C-]1CCC(Cl)CC1 | C | 15.980 |